Reaction enthalpies from bond strengths, computed (isolated molecules, 298.15 K, bond dissociation enthalpies in kcal/mol, ±0.6 kcal/mol)

C=COC(C=C)c1ccc(Cl)cc1 + chlorine (ClCl) -> hydrogen chloride (Cl) + C=COC(C=C)c1ccc(Cl)cc1Cl
Broken: H-C in C=COC(C=C)c1ccc(Cl)cc1 113.0, Cl-Cl in chlorine (ClCl) 57.8
Formed: H-Cl in hydrogen chloride (Cl) 103.0, C-Cl in C=COC(C=C)c1ccc(Cl)cc1Cl 96.6
ΔH = 170.8 - 199.6 = -28.8 kcal/mol